## Geometry and vibrations (computed, gas phase, Å, at the energy minimum)

### CC(=O)N(c1ccccc1)[C@H](Oc1ccccc1)C(C)(C)C, C19H23NO2

45
CC(=O)N(c1ccccc1)[C@H](Oc1ccccc1)C(C)(C)C C19H23NO2
C -2.585 -0.735 -1.957
C -1.846 0.383 -1.264
O -2.016 1.547 -1.590
N -0.959 0.030 -0.269
C -0.855 -1.322 0.183
C 0.293 -2.070 -0.068
C 0.379 -3.379 0.395
C -0.680 -3.954 1.087
C -1.835 -3.214 1.319
C -1.918 -1.900 0.876
C -0.115 1.079 0.306
O 1.251 0.730 0.205
C 1.854 0.768 -1.023
C 1.260 1.248 -2.187
C 1.993 1.234 -3.373
C 3.292 0.749 -3.410
C 3.873 0.269 -2.238
C 3.158 0.274 -1.050
C -0.386 1.438 1.776
C -1.882 1.687 1.946
C 0.094 0.372 2.760
C 0.369 2.740 2.053
H -1.946 -1.596 -2.141
H -3.425 -1.068 -1.350
H -2.965 -0.336 -2.891
H 1.108 -1.634 -0.625
H 1.275 -3.952 0.203
H -0.608 -4.973 1.441
H -2.666 -3.653 1.852
H -2.806 -1.315 1.069
H -0.336 1.962 -0.290
H 0.251 1.633 -2.191
H 1.530 1.611 -4.274
H 3.848 0.745 -4.336
H 4.885 -0.109 -2.249
H 3.592 -0.093 -0.131
H -2.074 2.100 2.937
H -2.452 0.764 1.853
H -2.253 2.392 1.201
H -0.447 -0.565 2.650
H 1.156 0.173 2.632
H -0.066 0.734 3.777
H 1.441 2.609 1.912
H 0.194 3.056 3.082
H 0.028 3.539 1.393

Vibrational wavenumbers, cm⁻¹: 27, 37, 57, 65, 71, 81, 102, 110, 129, 148, 190, 196, 205, 232, 243, 251, 266, 281, 309, 319, 331, 380, 405, 409, 422, 424, 445, 505, 513, 518, 565, 594, 604, 617, 626, 643, 652, 708, 714, 757, 768, 795, 801, 846, 849, 859, 917, 927, 940, 953, 958, 965, 986, 992, 999, 1002, 1009, 1012, 1016, 1025, 1044, 1049, 1050, 1059, 1065, 1094, 1102, 1109, 1111, 1170, 1174, 1198, 1201, 1243, 1254, 1270, 1299, 1308, 1310, 1329, 1347, 1358, 1364, 1396, 1400, 1405, 1412, 1428, 1448, 1476, 1485, 1485, 1491, 1492, 1493, 1496, 1509, 1514, 1529, 1534, 1537, 1632, 1638, 1647, 1649, 1721, 3030, 3035, 3041, 3061, 3103, 3108, 3111, 3114, 3121, 3123, 3136, 3137, 3170, 3182, 3183, 3189, 3190, 3199, 3200, 3209, 3209, 3213, 3221
Zero-point energy: 239.3 kcal/mol
Entropy at 298.15 K (vibrations below 60 cm^-1 counted as 60): 624.0 J/(mol K)
Rotational constants (GHz): 0.362, 0.246, 0.218

### CC(=O)N(c1ccccc1C#N)[C@H]1CCCCNCC1, C16H21N3O

41
CC(=O)N(c1ccccc1C#N)[C@H]1CCCCNCC1 C16H21N3O
C 3.391 -1.126 -0.977
C 2.313 -0.079 -0.806
O 2.509 1.084 -1.109
N 1.092 -0.504 -0.340
C 0.937 -1.757 0.297
C 1.631 -2.070 1.462
C 1.452 -3.300 2.083
C 0.561 -4.230 1.559
C -0.149 -3.930 0.405
C 0.041 -2.701 -0.228
C -0.674 -2.403 -1.433
N -1.258 -2.169 -2.406
C -0.020 0.468 -0.169
C 0.282 1.361 1.038
C -0.869 2.211 1.578
C -1.389 3.298 0.631
C -2.662 2.898 -0.117
N -2.639 1.527 -0.603
C -1.815 1.286 -1.780
C -0.317 1.221 -1.472
H 4.039 -0.789 -1.780
H 3.985 -1.200 -0.067
H 2.992 -2.112 -1.205
H 2.308 -1.336 1.878
H 2.002 -3.528 2.986
H 0.419 -5.184 2.046
H -0.844 -4.641 -0.019
H -0.894 -0.141 0.070
H 0.621 0.708 1.849
H 1.122 2.006 0.776
H -0.504 2.683 2.492
H -1.698 1.561 1.869
H -1.623 4.201 1.197
H -0.605 3.584 -0.071
H -2.848 3.621 -0.924
H -3.500 2.968 0.580
H -3.583 1.232 -0.801
H -2.120 0.321 -2.187
H -1.981 2.041 -2.562
H 0.129 2.211 -1.436
H 0.165 0.706 -2.303

Vibrational wavenumbers, cm⁻¹: 33, 45, 56, 80, 98, 108, 125, 136, 141, 156, 183, 202, 229, 248, 279, 292, 324, 358, 373, 394, 410, 438, 452, 478, 500, 523, 552, 561, 581, 588, 624, 660, 722, 751, 763, 776, 787, 794, 824, 854, 872, 885, 896, 957, 974, 977, 993, 996, 1008, 1036, 1042, 1052, 1057, 1060, 1103, 1124, 1125, 1138, 1164, 1178, 1182, 1210, 1212, 1241, 1272, 1284, 1291, 1296, 1308, 1320, 1324, 1332, 1355, 1367, 1374, 1392, 1395, 1402, 1407, 1431, 1442, 1478, 1484, 1485, 1486, 1494, 1496, 1496, 1506, 1509, 1522, 1528, 1617, 1644, 1731, 2280, 2951, 2956, 3015, 3034, 3046, 3055, 3057, 3061, 3074, 3076, 3083, 3087, 3091, 3130, 3133, 3164, 3190, 3200, 3207, 3218, 3555
Zero-point energy: 220.3 kcal/mol
Entropy at 298.15 K (vibrations below 60 cm^-1 counted as 60): 580.4 J/(mol K)
Rotational constants (GHz): 0.514, 0.252, 0.233